Bond lengths and angles of Nc1ccc(CO)cc1 (computed, gas phase, atoms numbered as in the SMILES, hydrogens last):

bond	length (Å)
N1-C2	1.396
C2:C3	1.394
C3:C4	1.390
C4:C5	1.391
C5-C6	1.501
C6-O7	1.424
C5:C8	1.397
C8:C9	1.385
C9:C2	1.399

angle	value (degrees)
N1-C2-C3	120.8
N1-C2-C9	120.4
C3-C2-C9	118.7
C2-C3-C4	120.3
C3-C4-C5	121.3
C4-C5-C6	121.4
C4-C5-C8	118.1
C6-C5-C8	120.5
C5-C6-O7	112.8
C5-C8-C9	121.1
C8-C9-C2	120.5